Calculated reaction enthalpies from bond strengths (isolated molecules, 298.15 K, bond dissociation enthalpies in kcal/mol, ±0.6 kcal/mol):

O=[N+]([O-])c1ccccc1C(F)(F)F + F (hydrogen fluoride) → Fc1ccccc1C(F)(F)F + O=[NH+][O-]; broken C-N in O=[N+]([O-])c1ccccc1C(F)(F)F 66.3, F-H in F (hydrogen fluoride) 136.3; formed C-F in Fc1ccccc1C(F)(F)F 125.3, N-H in O=[NH+][O-] 70.4; ΔH 202.6 - 195.7 = 6.9 kcal/mol